Computed vibrations of C=CNS(=O)(=O)c1snc(Br)c1S[C@H](S)NCc1cc(CN)c[nH]1, C12H16BrN5O2S4 (isolated molecules, harmonic):

Vibrational wavenumbers, cm⁻¹: 19, 29, 34, 45, 46, 56, 67, 69, 80, 91, 114, 117, 134, 142, 163, 179, 199, 213, 232, 242, 252, 263, 276, 294, 297, 316, 327, 360, 368, 389, 396, 422, 444, 470, 488, 502, 532, 537, 582, 598, 606, 609, 644, 652, 686, 692, 706, 718, 747, 774, 781, 818, 830, 836, 876, 884, 884, 913, 948, 953, 982, 988, 997, 999, 1027, 1060, 1082, 1099, 1125, 1145, 1151, 1180, 1196, 1214, 1241, 1250, 1277, 1290, 1306, 1327, 1328, 1370, 1372, 1375, 1384, 1392, 1425, 1438, 1479, 1484, 1490, 1496, 1497, 1506, 1557, 1634, 1665, 1698, 2679, 3012, 3046, 3064, 3089, 3124, 3164, 3213, 3226, 3259, 3267, 3466, 3486, 3541, 3569, 3663
Zero-point energy: 182.0 kcal/mol
Entropy at 298.15 K (vibrations below 60 cm^-1 counted as 60): 729.1 J/(mol K)
Rotational constants (GHz): 0.178, 0.141, 0.136